Geometry of N#C[C@H]1CCCCC1=O, C7H9NO, computed (isolated molecules, Å, at the energy minimum)

Rotational constants (GHz): 1.990, 1.692, 1.265

18
N#C[C@H]1CCCCC1=O
H -1.72 0.45 -0.55
C -0.77 -2.02 -0.02
C 0.14 -0.20 -1.41
H 0.75 0.87 2.33
N -1.75 -2.56 0.27
C 1.05 -0.64 0.88
H -0.72 -0.00 1.84
C -0.11 1.51 0.42
H -0.94 1.65 -1.56
H -0.32 -0.65 -2.29
H -0.77 2.26 0.86
C 0.21 0.45 1.48
C -0.75 0.89 -0.81
C 0.45 -1.30 -0.37
H 1.18 -2.01 -0.76
O 2.16 -0.95 1.26
H 1.10 0.24 -1.72
H 0.81 2.02 0.14